# Isomers of C12H21ClN6O2S (calculated, gas phase, 298.15 K, ±0.3 kcal/mol)

isomer: enthalpy above the lowest of these (kcal/mol)
- CN[C@@H]1[C@@H]2C[C@@H](Cl)C[C@@H](OCNc3nnns3)[C@H]2O[C@@H]1CN: 5.6
- CN[C@@H]1[C@@H]2C[C@H](Cl)C[C@@H](OCNc3nnns3)[C@@H]2O[C@@H]1CN: 4.4
- CN[C@@H]1[C@@H]2C[C@@H](Cl)C[C@@H](OCNc3nnns3)[C@H]2O[C@H]1CN: 0.3
- CN[C@@H]1[C@@H]2C[C@H](Cl)C[C@@H](OCNc3nnns3)[C@@H]2O[C@H]1CN: 0.0